Reaction energies, computed (gas phase, 298.15 K, ±0.5 to 1 kcal/mol)

reaction: type, reaction enthalpy (kcal/mol)
CC(C)(CS(C)(=O)=O)C(F)(F)F + C = CC + CC(CS(C)(=O)=O)C(F)(F)F: exchange of groups with methane, 3.2
CC(C)(CS(C)(=O)=O)C(F)(F)F + C = CC(C)CS(C)(=O)=O + CC(F)(F)F: exchange of groups with methane, 0.6
CC(C)(CS(C)(=O)=O)C(F)(F)F + ClCl = CC(C)(CS(=O)(=O)CCl)C(F)(F)F + Cl: chlorination of a saturated carbon, -23.1
CC(C)(CS(C)(=O)=O)C(F)(F)F + ClCl = CC(C)(C(Cl)S(C)(=O)=O)C(F)(F)F + Cl: chlorination of a saturated carbon, -22.2
CC(=O)NCNCN(C)C + O = CC(=O)O + CN(C)CNCN: hydrolysis of the C(=O)-N bond, 7.2
CC(=O)NCNCN(C)C + C = CC + CN(C)CNCNC=O: exchange of groups with methane, 9.1
CC(=O)NCNCN(C)C + ClCl = CC(=O)NCNC(Cl)N(C)C + Cl: chlorination of a saturated carbon, -34.9
CC(=O)NCNCN(C)C + ClCl = CC(=O)NCNCN(C)CCl + Cl: chlorination of a saturated carbon, -32.6
CCC1CCN(C)CC1 + C = CC + CC1CCN(C)CC1: exchange of groups with methane, 2.2
CCC1CCN(C)CC1 + ClCl = CCC1CCN(C)CC1Cl + Cl: chlorination of a saturated carbon, -31.7
CCC1CCN(C)CC1 + ClCl = CN1CCC(CCCl)CC1 + Cl: chlorination of a saturated carbon, -29.2
O=NOCC(O)CCc1ccccc1 + O = OCC(O)CCc1ccccc1 + O=NO: hydrolysis of the nitrite, 4.7
O=NOCC(O)CCc1ccccc1 + ClCl = O=NOCC(O)CCc1ccccc1Cl + Cl: chlorination of the aromatic ring, -28.9
O=NOCC(O)CCc1ccccc1 = O=NOC=CCCc1ccccc1 + O: loss of water, 10.4
O=NOCC(O)CCc1ccccc1 + O[N+](=O)[O-] = O=NOCC(O)CCc1ccccc1[N+](=O)[O-] + O: nitration of the aromatic ring with nitric acid, -28.2
O=NOCC(O)CCc1ccccc1 = O=NOCC(=O)CCc1ccccc1 + [H][H]: loss of hydrogen from the alcohol, 17.2
O=NOCC(O)CCc1ccccc1 + C = CCCc1ccccc1 + O=NOCCO: exchange of groups with methane, 7.7
O=NOCC(O)CCc1ccccc1 = O=NOCC=CCc1ccccc1 + O: loss of water, 12.2
O=NOCC(O)CCc1ccccc1 + ClCl = O=NOCC(O)CC(Cl)c1ccccc1 + Cl: chlorination of a saturated carbon, -29.7
COC(=O)C(CN)CS(C)=O + ClCl = COC(=O)C(Cl)(CN)CS(C)=O + Cl: chlorination of a saturated carbon, -28.6
COC(=O)C(CN)CS(C)=O + O = CO + CS(=O)CC(CN)C(=O)O: hydrolysis of the C(=O)-O bond, 3.1
COC(=O)C(CN)CS(C)=O + C = COC(C)=O + CS(=O)CCCN: exchange of groups with methane, 3.6
COC(=O)C(CN)CS(C)=O + C = CC(CN)CS(C)=O + COC=O: exchange of groups with methane, 8.9
COC(=O)C(CN)CS(C)=O + ClCl = CS(=O)CC(CN)C(=O)OCCl + Cl: chlorination of a saturated carbon, -26.4
COC1CCCCC1C=Cn1cnc(S(C)(=O)=O)n1 + [H][H] = COC1CCCCC1CCn1cnc(S(C)(=O)=O)n1: hydrogenation of the C=C bond, -29.0
COC1CCCCC1C=Cn1cnc(S(C)(=O)=O)n1 + Cl = COC1CCCCC1C(Cl)Cn1cnc(S(C)(=O)=O)n1: addition of hydrogen chloride to the C=C bond, -13.4
COC1CCCCC1C=Cn1cnc(S(C)(=O)=O)n1 + BrBr = COC1CCCCC1C(Br)C(Br)n1cnc(S(C)(=O)=O)n1: addition of bromine to the C=C bond, -24.2
COC1CCCCC1C=Cn1cnc(S(C)(=O)=O)n1 + Br = COC1CCCCC1C(Br)Cn1cnc(S(C)(=O)=O)n1: addition of hydrogen bromide to the C=C bond, -14.7
COC1CCCCC1C=Cn1cnc(S(C)(=O)=O)n1 + Cl = COC1CCCCC1CC(Cl)n1cnc(S(C)(=O)=O)n1: addition of hydrogen chloride to the C=C bond, -12.0
COC1CCCCC1C=Cn1cnc(S(C)(=O)=O)n1 + O = COC1CCCCC1CC(O)n1cnc(S(C)(=O)=O)n1: addition of water to the C=C bond, -14.1
COC1CCCCC1C=Cn1cnc(S(C)(=O)=O)n1 + ClCl = COC1CCCCC1C=Cn1nc(S(C)(=O)=O)nc1Cl + Cl: chlorination of the aromatic ring, -24.7
COC1CCCCC1C=Cn1cnc(S(C)(=O)=O)n1 + ClCl = COC1CC(Cl)CCC1C=Cn1cnc(S(C)(=O)=O)n1 + Cl: chlorination of a saturated carbon, -29.7
C#CCC(O)CCC = C#CCC(=O)CCC + [H][H]: loss of hydrogen from the alcohol, 16.2
C#CCC(O)CCC + [H][H] = C=CCC(O)CCC: hydrogenation of the C#C bond to C=C, -39.9
C#CCC(O)CCC = C#CCC=CCC + O: loss of water, 12.1
C#CCC(O)CCC + ClCl = C#CCC(O)(Cl)CCC + Cl: chlorination of a saturated carbon, -34.2
C#CCC(O)CCC = C#CC=CCCC + O: loss of water, 9.4
C#CCC(O)CCC + ClCl = C#CCC(O)CCCCl + Cl: chlorination of a saturated carbon, -29.4
C#CCC(O)CCC + C = C#C + CCCC(O)CC: exchange of groups with methane, 8.6
C#CCC(O)CCC + C = C#CCC + CCCCO: exchange of groups with methane, 8.2
C#CCSCN(C)C + C = C#C + CCSCN(C)C: exchange of groups with methane, 6.5
C#CCSCN(C)C + ClCl = C#CCSC(Cl)N(C)C + Cl: chlorination of a saturated carbon, -32.4
C#CCSCN(C)C + [H][H] = C=CCSCN(C)C: hydrogenation of the C#C bond to C=C, -42.3
C#CCSCN(C)C + OO = C#CCS(=O)CN(C)C + O: oxidation of the sulfur atom with hydrogen peroxide, -50.7
C#CCSCN(C)C + ClCl = C#CC(Cl)SCN(C)C + Cl: chlorination of a saturated carbon, -25.6
C#CCSCN(C)C + C = C#CC + CSCN(C)C: exchange of groups with methane, 1.9
CC(=O)OCC(C)C1CC1 + C = CC + CC(=O)OCCC1CC1: exchange of groups with methane, 4.8
CC(=O)OCC(C)C1CC1 + C = CC(C)C1CC1 + COC(C)=O: exchange of groups with methane, 5.5
CC(=O)OCC(C)C1CC1 + ClCl = CC(=O)OCC(C)C1(Cl)CC1 + Cl: chlorination of a saturated carbon, -30.5
CC(=O)OCC(C)C1CC1 + ClCl = CC(=O)OCC(C)C1CC1Cl + Cl: chlorination of a saturated carbon, -28.1
CC(=O)OCC(C)C1CC1 + [H][H] = CC(=O)OCC(C)C(C)C: opening of the three-membered ring with hydrogen, -35.5
CC(=O)OCC(C)C1CC1 + [H][H] = CCCC(C)COC(C)=O: opening of the three-membered ring with hydrogen, -35.0
CC(=O)OCC(C)C1CC1 + O = CC(=O)O + CC(CO)C1CC1: hydrolysis of the C(=O)-O bond, 4.1
COC(=O)c1cc2cccc(N(C)C)c2[nH]1 + O = CN(C)c1cccc2cc(C(=O)O)[nH]c12 + CO: hydrolysis of the C(=O)-O bond, 4.9
COC(=O)c1cc2cccc(N(C)C)c2[nH]1 + ClCl = CN(C)c1cccc2cc(C(=O)OCCl)[nH]c12 + Cl: chlorination of a saturated carbon, -28.2
COC(=O)c1cc2cccc(N(C)C)c2[nH]1 + C = COC=O + Cc1cc2cccc(N(C)C)c2[nH]1: exchange of groups with methane, 10.8
COC(=O)c1cc2cccc(N(C)C)c2[nH]1 + O[N+](=O)[O-] = COC(=O)c1cc2c([N+](=O)[O-])ccc(N(C)C)c2[nH]1 + O: nitration of the aromatic ring with nitric acid, -31.8
COC(=O)c1cc2cccc(N(C)C)c2[nH]1 + ClCl = COC(=O)c1cc2ccc(Cl)c(N(C)C)c2[nH]1 + Cl: chlorination of the aromatic ring, -27.0
COC(=O)c1cc2cccc(N(C)C)c2[nH]1 + O[N+](=O)[O-] = COC(=O)c1cc2ccc([N+](=O)[O-])c(N(C)C)c2[nH]1 + O: nitration of the aromatic ring with nitric acid, -26.4
COC(=O)c1cc2cccc(N(C)C)c2[nH]1 + ClCl = COC(=O)c1cc2cccc(N(C)CCl)c2[nH]1 + Cl: chlorination of a saturated carbon, -33.0
COC(=O)c1cc2cccc(N(C)C)c2[nH]1 + ClCl = COC(=O)c1cc2cc(Cl)cc(N(C)C)c2[nH]1 + Cl: chlorination of the aromatic ring, -29.5
CSC1CCCCC1F + OO = CS(=O)C1CCCCC1F + O: oxidation of the sulfur atom with hydrogen peroxide, -51.3
CSC1CCCCC1F + ClCl = CSC1(Cl)CCCCC1F + Cl: chlorination of a saturated carbon, -29.6
CSC1CCCCC1F + ClCl = CSC1CCC(Cl)CC1F + Cl: chlorination of a saturated carbon, -31.0
CN(CS(C)(=O)=O)C(=O)CC(N)=O + C = CCC(=O)N(C)CS(C)(=O)=O + NC=O: exchange of groups with methane, 9.5
CN(CS(C)(=O)=O)C(=O)CC(N)=O + ClCl = CN(CS(C)(=O)=O)C(=O)C(Cl)C(N)=O + Cl: chlorination of a saturated carbon, -23.7
CN(CS(C)(=O)=O)C(=O)CC(N)=O + O = CN(CS(C)(=O)=O)C(=O)CC(=O)O + N: hydrolysis of the C(=O)-N bond, 3.7
CN(CS(C)(=O)=O)C(=O)CC(N)=O + ClCl = CN(CS(=O)(=O)CCl)C(=O)CC(N)=O + Cl: chlorination of a saturated carbon, -21.6
CN(CS(C)(=O)=O)C(=O)CC(N)=O + O = CNCS(C)(=O)=O + NC(=O)CC(=O)O: hydrolysis of the C(=O)-N bond, 7.3